Distorted molecules, computed forces (eV/Å, ±0.009) and positions (Å). Atoms in the order of the SMILES, hydrogens last

CC#C[C@@H](CC#N)CC=O:

Energy above the relaxed shape: 0.984 eV

Forces:
C1 0.437 3.212 -0.591
C2 -1.412 -0.101 1.545
C3 0.714 -0.072 -0.542
C4 -1.151 0.265 -3.710
C5 -2.430 0.761 0.483
C6 0.840 -9.779 3.597
N7 -0.303 9.780 -3.252
C8 0.067 -3.761 0.459
C9 0.047 0.015 1.104
O10 -0.433 0.693 -1.828
H11 0.795 -1.060 0.036
H12 -0.115 -0.415 0.026
H13 -0.763 -1.609 0.170
H14 -0.378 -0.229 0.404
H15 0.493 0.252 0.054
H16 1.860 0.007 0.802
H17 0.569 1.054 1.219
H18 0.194 1.341 -0.372
H19 0.972 -0.355 0.395

Positions:
C1 2.571 -0.390 -2.481
C2 1.595 -0.439 -1.423
C3 0.784 -0.458 -0.507
C4 -0.168 -0.489 0.649
C5 0.230 0.483 1.687
C6 0.119 1.858 1.185
N7 0.113 2.891 0.855
C8 -1.618 -0.109 0.039
C9 -2.746 -0.413 1.023
O10 -2.560 -0.895 2.142
H11 3.337 -1.102 -2.373
H12 2.129 -0.409 -3.473
H13 3.095 0.647 -2.467
H14 -0.154 -1.503 1.013
H15 -0.505 0.349 2.495
H16 1.184 0.242 2.012
H17 -1.860 -0.807 -0.854
H18 -1.709 0.873 -0.327
H19 -3.796 -0.146 0.662

O=CC[C@@H](CO)Cc1ccc(Cl)cc1:

Energy above the relaxed shape: 0.146 eV

Forces:
O1 0.250 -0.069 0.231
C2 0.245 -1.731 1.024
C3 0.043 -0.052 0.094
C4 -0.008 0.004 -0.025
C5 0.016 -0.011 0.012
O6 -0.025 0.008 -0.008
C7 0.034 0.008 0.010
C8 -0.006 0.017 -0.021
C9 -0.024 -0.006 0.002
C10 0.022 -0.015 0.012
C11 -0.026 0.008 -0.013
Cl12 0.003 -0.005 0.004
C13 0.017 -0.001 0.006
C14 -0.008 0.011 0.000
H15 -0.513 1.894 -1.311
H16 -0.010 -0.005 0.007
H17 0.000 -0.022 -0.026
H18 -0.005 0.002 0.003
H19 0.003 0.000 0.000
H20 0.005 -0.013 0.001
H21 -0.001 -0.004 0.003
H22 -0.007 -0.012 -0.008
H23 -0.012 -0.005 0.000
H24 0.011 0.002 0.003
H25 0.002 0.006 -0.001
H26 -0.004 -0.004 0.000
H27 -0.001 -0.006 0.000

Positions:
O1 -1.591 -2.930 1.305
C2 -0.637 -2.896 2.044
C3 0.266 -1.709 2.220
C4 -0.031 -0.558 1.270
C5 0.601 0.729 1.765
O6 2.013 0.541 1.814
C7 0.428 -0.904 -0.154
C8 0.003 0.124 -1.164
C9 0.902 1.067 -1.660
C10 0.496 2.042 -2.567
C11 -0.828 2.070 -2.977
Cl12 -1.346 3.279 -4.106
C13 -1.746 1.142 -2.502
C14 -1.322 0.176 -1.598
H15 -0.361 -3.863 2.727
H16 1.302 -2.047 2.123
H17 0.164 -1.397 3.266
H18 -1.112 -0.400 1.251
H19 0.212 0.967 2.760
H20 0.346 1.550 1.090
H21 2.419 1.365 2.087
H22 0.007 -1.872 -0.425
H23 1.515 -0.997 -0.156
H24 1.933 1.039 -1.333
H25 1.195 2.768 -2.953
H26 -2.771 1.178 -2.840
H27 -2.032 -0.552 -1.226

CO[C@@](O)(CN)CC#N:

Energy above the relaxed shape: 7.648 eV

Forces:
C1 5.408 2.653 0.331
O2 -7.251 -2.464 0.954
C3 -8.661 4.661 -15.880
O4 1.643 4.002 1.186
C5 13.039 -0.825 -3.894
N6 2.825 3.967 14.484
C7 -0.288 -2.592 2.050
C8 1.763 11.536 5.289
N9 -1.115 -11.890 -4.810
H10 -1.146 -0.465 1.946
H11 -0.346 -2.185 -0.762
H12 -0.879 -0.968 -0.324
H13 0.536 1.515 2.078
H14 -0.908 -7.470 -2.910
H15 -2.939 -1.266 0.459
H16 1.662 -0.083 0.246
H17 -3.950 -1.330 1.053
H18 1.802 1.011 -0.813
H19 -1.197 2.194 -0.681

Positions:
C1 -2.221 0.406 -0.272
O2 -0.871 -0.288 0.341
C3 0.318 0.247 0.265
O4 0.210 1.521 0.440
C5 1.164 -0.552 0.765
N6 1.037 -0.290 1.964
C7 0.523 0.250 -1.485
C8 0.291 -1.043 -2.114
N9 0.224 -2.042 -2.501
H10 -2.081 0.329 -1.407
H11 -2.090 1.538 0.028
H12 -2.959 0.008 0.371
H13 0.611 1.540 1.289
H14 0.998 -1.465 0.619
H15 2.328 -0.192 0.438
H16 1.753 -0.474 2.614
H17 0.326 -0.587 2.501
H18 1.488 0.577 -1.643
H19 -0.250 0.827 -1.833

Fc1ccc([C@@H](Br)CC2CCC2)cc1:

Energy above the relaxed shape: 0.766 eV

Forces:
F1 0.713 1.666 1.154
C2 1.063 0.677 -1.886
C3 -2.013 -3.992 -0.988
C4 0.204 1.841 2.531
C5 0.379 0.522 -0.383
C6 0.127 -0.691 -3.282
Br7 0.192 -0.037 0.029
C8 -0.598 0.747 1.182
C9 1.265 -2.549 2.943
C10 -1.372 1.677 -0.152
C11 0.406 -0.955 0.803
C12 -1.498 -0.412 -0.642
C13 -0.185 -0.278 0.509
C14 -2.134 -1.509 2.239
H15 1.011 1.329 -0.500
H16 0.288 -0.400 -1.329
H17 -0.742 0.472 2.506
H18 0.219 -0.099 -0.421
H19 0.064 -0.107 -0.231
H20 0.600 0.045 -1.459
H21 0.132 -0.127 -0.289
H22 0.442 0.279 -0.744
H23 0.193 0.033 -0.177
H24 -0.141 0.272 -0.546
H25 0.059 0.305 0.297
H26 0.472 0.773 -0.070
H27 0.539 0.535 -0.455
H28 0.314 -0.015 -0.640

Positions:
F1 -0.748 -4.542 -0.815
C2 -0.168 -3.387 -0.286
C3 -0.437 -2.911 0.997
C4 0.168 -1.783 1.425
C5 1.026 -1.052 0.633
C6 1.587 0.263 1.141
Br7 3.541 0.184 1.179
C8 1.179 1.454 0.260
C9 -0.343 1.747 0.230
C10 -0.840 2.917 -0.496
C11 -2.093 2.106 -0.910
C12 -1.218 0.818 -0.600
C13 1.291 -1.498 -0.673
C14 0.735 -2.653 -1.169
H15 -1.136 -3.583 1.593
H16 -0.047 -1.426 2.477
H17 1.326 0.391 2.119
H18 1.532 1.320 -0.748
H19 1.669 2.340 0.685
H20 -0.747 1.745 1.313
H21 -1.013 3.826 0.094
H22 -0.222 3.136 -1.336
H23 -2.896 2.202 -0.170
H24 -2.499 2.179 -1.896
H25 -0.731 0.455 -1.519
H26 -1.733 -0.069 -0.159
H27 1.967 -0.960 -1.286
H28 0.882 -3.060 -2.139